## Computed conformers (isolated molecules, atoms numbered as in the SMILES, hydrogens last, machine-learned potential, ±0.4 kJ/mol)

### O=P(O)(O)O[P@@](=O)(O)OCc1ccccc1

conformer	shape	energy above the lowest (kJ/mol)
1	O1-P2-O3-H17 -59°; O1-P2-O4-H18 -178°; O1-P2-O5-P6 0°; P2-O5-P6-O7 -161°; O5-P6-O8-H19 40°; hydrogen bond O8-H···O1 1.84 Å	0.00
2	O1-P2-O3-H17 168°; O1-P2-O4-H18 76°; O1-P2-O5-P6 -55°; P2-O5-P6-O7 -55°; O5-P6-O8-H19 -47°; hydrogen bond O4-H···O7 1.97 Å; hydrogen bond O8-H···O1 1.95 Å	2.45
3	O1-P2-O3-H17 -87°; O1-P2-O4-H18 8°; O1-P2-O5-P6 83°; P2-O5-P6-O7 24°; O5-P6-O8-H19 74°; hydrogen bond O3-H···O7 1.79 Å	4.99
4	O1-P2-O3-H17 -81°; O1-P2-O4-H18 -169°; O1-P2-O5-P6 80°; P2-O5-P6-O7 24°; O5-P6-O8-H19 -112°; hydrogen bond O3-H···O7 1.81 Å	8.79
5	O1-P2-O3-H17 -161°; O1-P2-O4-H18 -19°; O1-P2-O5-P6 179°; P2-O5-P6-O7 -35°; O5-P6-O8-H19 -64°; hydrogen bond O3-H···O7 1.83 Å	12.13

### O=P(O)(O)O[P@@](=O)(O)OCc1ccco1

conformer	shape	energy above the lowest (kJ/mol)
1	O1-P2-O3-H16 -58°; O1-P2-O4-H17 -173°; O1-P2-O5-P6 26°; P2-O5-P6-O7 -176°; O5-P6-O8-H18 37°; hydrogen bond O8-H···O1 1.81 Å	0.00
2	O1-P2-O3-H16 9°; O1-P2-O4-H17 -84°; O1-P2-O5-P6 78°; P2-O5-P6-O7 29°; O5-P6-O8-H18 -156°; hydrogen bond O4-H···O7 1.83 Å	9.28
3	O1-P2-O3-H16 163°; O1-P2-O4-H17 74°; O1-P2-O5-P6 -55°; P2-O5-P6-O7 -55°; O5-P6-O8-H18 -48°; hydrogen bond O4-H···O7 1.98 Å; hydrogen bond O8-H···O1 1.98 Å	12.24
4	O1-P2-O3-H16 -170°; O1-P2-O4-H17 -74°; O1-P2-O5-P6 66°; P2-O5-P6-O7 32°; O5-P6-O8-H18 169°; hydrogen bond O4-H···O7 1.90 Å	13.49
5	O1-P2-O3-H16 -163°; O1-P2-O4-H17 -23°; O1-P2-O5-P6 -179°; P2-O5-P6-O7 -36°; O5-P6-O8-H18 -62°; hydrogen bond O3-H···O7 1.85 Å	23.31